Computed reaction energies (isolated molecules, 298.15 K, ±0.6 kcal/mol)

reaction: type | heat of reaction (kcal/mol) | Gibbs energy of reaction (kcal/mol) | log10 K
C=CC(=C)C(=O)OC + water (O) → C=CC(C)(O)C(=O)OC: addition of water to the C=C bond | -11.5 | -0.4 | 0.3
C=CC(=C)C(=O)OC + hydrogen ([H][H]) → C=C(CC)C(=O)OC: hydrogenation of the C=C bond | -29.7 | -21.4 | 15.7
O=C(OCCO)C(O)S + water (O) → O=C(O)C(O)S + ethylene glycol (OCCO): hydrolysis of the C(=O)-O bond | 4.1 | 2.3 | -1.7
O=C(OCCO)C(O)S → O=C(S)C(=O)OCCO + hydrogen ([H][H]): loss of hydrogen from the alcohol | 14.7 | 5.8 | -4.3